Calculated electron affinities of radicals (isolated molecules, 298.15 K, ±0.02 eV)

{"radical": "[CH2]C(=O)Nc1cccc(CCF)c1", "anion": "[CH2-]C(=O)Nc1cccc(CCF)c1", "electron_affinity_ev": 2.059}
{"radical": "FC(F)COC[S]", "anion": "FC(F)COC[S-]", "electron_affinity_ev": 2.556}
{"radical": "CC(=O)[N]c1cccc(CCF)c1", "anion": "CC(=O)[N-]c1cccc(CCF)c1", "electron_affinity_ev": 2.815}